Conformers, calculated (gas phase, atoms numbered as in the SMILES, hydrogens last, machine-learned potential, ±0.1 kcal/mol)

CS/C=C\c1ccc(C#N)cc1:

conformer,shape,energy above the lowest (kcal/mol)
1,C1-S2-C3-C4 -172°; C3-C4-C5-C6 164°,0.00
2,C1-S2-C3-C4 -35°; C3-C4-C5-C6 147°,2.62

N#Cc1ccc(/C=C/OCB(O)O)cc1:

conformer,shape,energy above the lowest (kcal/mol)
1,C5-C6-C7-C8 -164°; C7-C8-O9-C10 1°; C8-O9-C10-B11 179°; O9-C10-B11-O12 179°; C10-B11-O12-H22 180°,0.00
2,C5-C6-C7-C8 19°; C7-C8-O9-C10 0°; C8-O9-C10-B11 74°; O9-C10-B11-O12 19°; C10-B11-O12-H22 -4°,1.68
3,C5-C6-C7-C8 -19°; C7-C8-O9-C10 -176°; C8-O9-C10-B11 84°; O9-C10-B11-O12 6°; C10-B11-O12-H22 1°,3.26
4,C5-C6-C7-C8 21°; C7-C8-O9-C10 2°; C8-O9-C10-B11 178°; O9-C10-B11-O12 179°; C10-B11-O12-H22 180°,6.02
5,C5-C6-C7-C8 22°; C7-C8-O9-C10 6°; C8-O9-C10-B11 66°; O9-C10-B11-O12 27°; C10-B11-O12-H22 -180°,6.03

C[C@@H]1CC[C@@H]([P@@](C)CC#N)C[C@H]1S:

conformer,shape,energy above the lowest (kcal/mol)
1,C4-C5-P6-C7 -165°; C5-P6-C8-C9 -47°; C11-C12-S13-H31 61°; C1 on C2 equatorial; P6 on C5 equatorial; S13 on C12 equatorial,0.00
2,C4-C5-P6-C7 -169°; C5-P6-C8-C9 -167°; C11-C12-S13-H31 60°; C1 on C2 equatorial; P6 on C5 equatorial; S13 on C12 equatorial,2.12
3,C4-C5-P6-C7 -170°; C5-P6-C8-C9 -167°; C11-C12-S13-H31 -167°; C1 on C2 equatorial; P6 on C5 equatorial; S13 on C12 equatorial,2.40
4,C4-C5-P6-C7 80°; C5-P6-C8-C9 59°; C11-C12-S13-H31 62°; C1 on C2 equatorial; P6 on C5 equatorial; S13 on C12 equatorial,2.46
5,C4-C5-P6-C7 -167°; C5-P6-C8-C9 86°; C11-C12-S13-H31 62°; C1 on C2 equatorial; P6 on C5 equatorial; S13 on C12 equatorial,2.62